Reaction thermochemistry (computed, isolated molecules, 298.15 K, from a machine-learned potential, ±3 kJ/mol)

reaction	ΔH (kJ/mol)	Gibbs energy of reaction (kJ/mol)
C=COC(=O)CC#N + water (O) -> vinyl alcohol (C=CO) + N#CCC(=O)O	0	-4
C=COC(=O)CC#N + methane (C) -> vinyl acetate (C=COC(C)=O) + acetonitrile (CC#N)	-17	-23
C=COC(=O)CC#N + water (O) -> N#CCC(=O)OCCO	-42	5
C=COC(=O)CC#N + 1,3-butadiene (C=CC=C) -> N#CCC(=O)OC1CC=CCC1	-180	-117
C=COC(=O)CC(=C)C + hydrogen bromide (Br) -> C=COC(=O)CC(C)(C)Br	-75	-28
C=COC(=O)CC(=C)C + chlorine (ClCl) -> C=COC(=O)C(Cl)C(=C)C + hydrogen chloride (Cl)	-105	-102
C=COC(=O)CC(=C)C + 1,3-butadiene (C=CC=C) -> C=C(C)CC(=O)OC1CC=CCC1	-175	-112
C=COC(=O)CC(=C)C + chlorine (ClCl) -> C=COC(=O)CC(=C)CCl + hydrogen chloride (Cl)	-117	-114